Isomers, calculated (gas phase, 298.15 K)

**C10H10N2O2S (±1 kJ/mol)**

isomer,relative enthalpy (kJ/mol)
C=C[C@H](S/C=C\[N+](=O)[O-])c1ccncc1,0
C=C[C@H](S/C=C/[N+](=O)[O-])c1ccncc1,3

**C9H14O2 (±2 kJ/mol)**

isomer,relative enthalpy (kJ/mol)
CC(C)C(=O)C(=O)C1CCC1,32
CC(C)(C)C(=O)C(=O)C1CC1,28
C=C(C)C(=O)C(=O)C(C)(C)C,0
C=CCC(=O)C(=O)C(C)(C)C,17
C=C/C=C(\CC)C(=O)CCO,45
C=C/C=C(/C(=O)OC)C(C)C,9

**C5H9BO5S (±0.9 kJ/mol)**

isomer,relative enthalpy (kJ/mol)
C[S@](=O)COC(=O)/C=C/B(O)O,11
C[S@](=O)COC(=O)/C=C\B(O)O,0